Vibrations (computed, isolated molecules, harmonic)

CC(=O)OCC(=O)/C=C(\O)c1ccncc1, C11H11NO4

Vibrational wavenumbers, cm⁻¹: 21, 22, 55, 69, 89, 99, 110, 130, 210, 240, 259, 305, 352, 372, 382, 438, 461, 493, 562, 596, 617, 671, 675, 694, 745, 759, 786, 841, 849, 862, 888, 926, 971, 986, 1006, 1008, 1009, 1043, 1072, 1090, 1094, 1107, 1124, 1173, 1243, 1252, 1268, 1297, 1308, 1353, 1390, 1410, 1417, 1443, 1463, 1470, 1482, 1488, 1530, 1603, 1640, 1667, 1702, 1813, 3067, 3068, 3125, 3145, 3179, 3182, 3184, 3209, 3218, 3227, 3232
Zero-point energy: 130.6 kcal/mol
Entropy at 298.15 K (vibrations below 60 cm^-1 counted as 60): 516.4 J/(mol K)
Rotational constants (GHz): 1.867, 0.197, 0.187

NCN(C=O)C[C@@H]1CO1, C5H10N2O2

Vibrational wavenumbers, cm⁻¹: 46, 83, 96, 158, 220, 249, 320, 342, 386, 419, 476, 524, 671, 788, 827, 864, 898, 917, 967, 989, 1028, 1101, 1137, 1141, 1162, 1173, 1208, 1234, 1283, 1303, 1354, 1379, 1420, 1438, 1462, 1468, 1488, 1507, 1536, 1666, 1745, 2989, 3033, 3069, 3116, 3117, 3118, 3146, 3214, 3518, 3612
Zero-point energy: 100.6 kcal/mol
Entropy at 298.15 K (vibrations below 60 cm^-1 counted as 60): 400.2 J/(mol K)
Rotational constants (GHz): 2.360, 1.192, 0.863

CS[C@@H]1NCC[C@]2(S)N[C@H]12, C6H12N2S2

Vibrational wavenumbers, cm⁻¹: 69, 83, 118, 137, 158, 220, 251, 271, 324, 346, 364, 396, 446, 515, 662, 683, 741, 785, 823, 836, 862, 908, 919, 946, 980, 988, 999, 1019, 1048, 1088, 1132, 1146, 1194, 1221, 1232, 1274, 1299, 1314, 1340, 1352, 1383, 1395, 1440, 1472, 1482, 1495, 1496, 1499, 2682, 3025, 3039, 3047, 3048, 3094, 3107, 3138, 3150, 3157, 3492, 3517
Zero-point energy: 113.9 kcal/mol
Entropy at 298.15 K (vibrations below 60 cm^-1 counted as 60): 430.8 J/(mol K)
Rotational constants (GHz): 2.042, 0.591, 0.503